Conformers (computed, isolated molecules, atoms numbered as in the SMILES, hydrogens last, ±0.1 kcal/mol):

C[C@H](S)N1CCC[C@@H]2CS[C@](Nc3ncco3)(S(N)(=O)=O)C[C@H]21

{"conformer": "1", "shape": "C1-C2-S3-H28 65°; C1-C2-N4-C5 -17°; S10-C11-N12-C13 -64°; C11-N12-C13-N14 6°; S10-C11-S18-N19 35°; hydrogen bond N19-H···N14 1.98 Å", "relative_energy_kcal_per_mol": 0.00}
{"conformer": "2", "shape": "C1-C2-S3-H28 37°; C1-C2-N4-C5 48°; S10-C11-N12-C13 -64°; C11-N12-C13-N14 6°; S10-C11-S18-N19 42°; hydrogen bond N19-H···N14 1.94 Å", "relative_energy_kcal_per_mol": 0.27}
{"conformer": "3", "shape": "C1-C2-S3-H28 -45°; C1-C2-N4-C5 -160°; S10-C11-N12-C13 56°; C11-N12-C13-N14 -135°; S10-C11-S18-N19 -177°; hydrogen bond N12-H···O20 2.21 Å", "relative_energy_kcal_per_mol": 0.72}
{"conformer": "4", "shape": "C1-C2-S3-H28 -160°; C1-C2-N4-C5 -151°; S10-C11-N12-C13 -62°; C11-N12-C13-N14 6°; S10-C11-S18-N19 39°; hydrogen bond N19-H···N14 1.95 Å", "relative_energy_kcal_per_mol": 1.02}
{"conformer": "5", "shape": "C1-C2-S3-H28 -178°; C1-C2-N4-C5 52°; S10-C11-N12-C13 71°; C11-N12-C13-N14 -15°; S10-C11-S18-N19 50°; hydrogen bond N12-H···O21 2.23 Å", "relative_energy_kcal_per_mol": 1.70}

COCCCOc1cncc(CO[C@H]2CCCSC2)c1

{"conformer": "1", "shape": "C1-O2-C3-C4 179°; O2-C3-C4-C5 -59°; C3-C4-C5-O6 -173°; C4-C5-O6-C7 81°; C5-O6-C7-C8 177°; O13 on C14 equatorial", "relative_energy_kcal_per_mol": 0.00}
{"conformer": "2", "shape": "C1-O2-C3-C4 -74°; O2-C3-C4-C5 -58°; C3-C4-C5-O6 -66°; C4-C5-O6-C7 177°; C5-O6-C7-C8 1°; O13 on C14 equatorial", "relative_energy_kcal_per_mol": 0.03}
{"conformer": "3", "shape": "C1-O2-C3-C4 -74°; O2-C3-C4-C5 -78°; C3-C4-C5-O6 52°; C4-C5-O6-C7 67°; C5-O6-C7-C8 16°; O13 on C14 equatorial", "relative_energy_kcal_per_mol": 1.40}
{"conformer": "4", "shape": "C1-O2-C3-C4 178°; O2-C3-C4-C5 -73°; C3-C4-C5-O6 76°; C4-C5-O6-C7 -171°; C5-O6-C7-C8 175°; O13 on C14 axial", "relative_energy_kcal_per_mol": 1.50}
{"conformer": "5", "shape": "C1-O2-C3-C4 -73°; O2-C3-C4-C5 -55°; C3-C4-C5-O6 -178°; C4-C5-O6-C7 78°; C5-O6-C7-C8 2°; O13 on C14 equatorial", "relative_energy_kcal_per_mol": 2.63}

NC(=O)[C@H](O)C(=O)CC=O

{"conformer": "1", "shape": "H11-N1-C2-O3 4°; N1-C2-C4-O5 5°; C2-C4-O5-H14 -124°; C2-C4-C6-O7 122°; C4-C6-C8-C9 -69°; hydrogen bond O5-H···O7 1.95 Å", "relative_energy_kcal_per_mol": 0.00}
{"conformer": "2", "shape": "H11-N1-C2-O3 4°; N1-C2-C4-O5 5°; C2-C4-O5-H14 -125°; C2-C4-C6-O7 124°; C4-C6-C8-C9 -64°; hydrogen bond O5-H···O7 1.95 Å", "relative_energy_kcal_per_mol": 0.02}
{"conformer": "3", "shape": "H11-N1-C2-O3 10°; N1-C2-C4-O5 175°; C2-C4-O5-H14 6°; C2-C4-C6-O7 -65°; C4-C6-C8-C9 -69°; hydrogen bond N1-H···O7 2.15 Å; hydrogen bond O5-H···O3 1.92 Å", "relative_energy_kcal_per_mol": 0.31}
{"conformer": "4", "shape": "H11-N1-C2-O3 165°; N1-C2-C4-O5 178°; C2-C4-O5-H14 5°; C2-C4-C6-O7 -52°; C4-C6-C8-C9 68°; hydrogen bond N1-H···O7 2.09 Å; hydrogen bond O5-H···O3 1.92 Å", "relative_energy_kcal_per_mol": 1.02}
{"conformer": "5", "shape": "H11-N1-C2-O3 6°; N1-C2-C4-O5 178°; C2-C4-O5-H14 4°; C2-C4-C6-O7 -64°; C4-C6-C8-C9 178°; hydrogen bond N1-H···O7 2.16 Å; hydrogen bond O5-H···O3 1.94 Å", "relative_energy_kcal_per_mol": 1.80}

NN[C@H]1[C@H]2[C@H](CC[C@@H]1SC[C@@H]1CCCS1)CC[C@@H]2C(=O)O

{"conformer": "1", "shape": "H22-N1-N2-C3 29°; N1-N2-C3-C4 148°; C7-C8-S9-C10 153°; C8-S9-C10-C11 -60°; S9-C10-C11-C12 -161°; N2 on C3 equatorial; C18 on C4 equatorial; C16 on C5 equatorial; S9 on C8 equatorial", "relative_energy_kcal_per_mol": 0.00}
{"conformer": "2", "shape": "H22-N1-N2-C3 -44°; N1-N2-C3-C4 -75°; C7-C8-S9-C10 62°; C8-S9-C10-C11 53°; S9-C10-C11-C12 173°; N2 on C3 equatorial; C18 on C4 equatorial; C16 on C5 equatorial; S9 on C8 equatorial; hydrogen bond N1-H···O20 2.22 Å", "relative_energy_kcal_per_mol": 0.30}
{"conformer": "3", "shape": "H22-N1-N2-C3 -98°; N1-N2-C3-C4 -75°; C7-C8-S9-C10 -32°; C8-S9-C10-C11 -98°; S9-C10-C11-C12 -171°; N2 on C3 equatorial; C18 on C4 equatorial; C16 on C5 equatorial; S9 on C8 equatorial", "relative_energy_kcal_per_mol": 0.99}
{"conformer": "4", "shape": "H22-N1-N2-C3 90°; N1-N2-C3-C4 -58°; C7-C8-S9-C10 155°; C8-S9-C10-C11 -159°; S9-C10-C11-C12 -64°; N2 on C3 equatorial; C18 on C4 equatorial; C16 on C5 equatorial; S9 on C8 equatorial; hydrogen bond N1-H···O20 2.14 Å", "relative_energy_kcal_per_mol": 1.95}
{"conformer": "5", "shape": "H22-N1-N2-C3 108°; N1-N2-C3-C4 90°; C7-C8-S9-C10 109°; C8-S9-C10-C11 74°; S9-C10-C11-C12 178°; N2 on C3 equatorial; C18 on C4 equatorial; C16 on C5 equatorial; S9 on C8 equatorial", "relative_energy_kcal_per_mol": 2.62}

NN[C@H]1[C@H]2[C@@H](CC[C@H]1SC[C@H]1CCCS1)CC[C@H]2C(=O)O

{"conformer": "1", "shape": "H22-N1-N2-C3 -157°; N1-N2-C3-C4 75°; C7-C8-S9-C10 -168°; C8-S9-C10-C11 67°; S9-C10-C11-C12 76°; N2 on C3 axial; C18 on C4 axial; C16 on C5 equatorial; S9 on C8 equatorial", "relative_energy_kcal_per_mol": 0.00}
{"conformer": "2", "shape": "H22-N1-N2-C3 153°; N1-N2-C3-C4 -72°; C7-C8-S9-C10 -79°; C8-S9-C10-C11 -105°; S9-C10-C11-C12 -58°; N2 on C3 axial; C18 on C4 axial; C16 on C5 equatorial; S9 on C8 equatorial", "relative_energy_kcal_per_mol": 6.15}
{"conformer": "3", "shape": "H22-N1-N2-C3 -151°; N1-N2-C3-C4 178°; C7-C8-S9-C10 -97°; C8-S9-C10-C11 66°; S9-C10-C11-C12 67°", "relative_energy_kcal_per_mol": 7.68}
{"conformer": "4", "shape": "H22-N1-N2-C3 -153°; N1-N2-C3-C4 -179°; C7-C8-S9-C10 -74°; C8-S9-C10-C11 177°; S9-C10-C11-C12 70°", "relative_energy_kcal_per_mol": 8.09}
{"conformer": "5", "shape": "H22-N1-N2-C3 -90°; N1-N2-C3-C4 169°; C7-C8-S9-C10 -74°; C8-S9-C10-C11 179°; S9-C10-C11-C12 64°", "relative_energy_kcal_per_mol": 8.66}